Enthalpies of homolysis (computed, gas phase, 298.15 K, ±0.5 kcal/mol)

[N-]=[N+]=NC1CCCC(C=O)C1

| bond | radicals formed | enthalpy of homolysis (kcal/mol) |
| --- | --- | --- |
| C-N | [N]=[N+]=[N-] + O=CC1C[CH]CCC1 | 73.5 |
| C-C | [N-]=[N+]=NC1C[CH]CCC1 + [CH]=O | 82.4 |
| C-H | [N-]=[N+]=NC1CCC[C](C=O)C1 + [H] | 87.2 |
| C-H | [N-]=[N+]=NC1CCCC([C]=O)C1 + [H] | 89.4 |
| C-H | [N-]=[N+]=N[C]1CCCC(C=O)C1 + [H] | 90.7 |
| C-H | [N-]=[N+]=NC1CC[CH]C(C=O)C1 + [H] | 99.5 |
| C-H | [N-]=[N+]=NC1C[CH]CC(C=O)C1 + [H] | 99.6 |
| C-H | [N-]=[N+]=NC1[CH]CCC(C=O)C1 + [H] | 99.8 |
| C-H | [N-]=[N+]=NC1[CH]C(C=O)CCC1 + [H] | 100.1 |

CN(C)c1cccc(OCc2ccccc2)c1

| bond | radicals formed | enthalpy of homolysis (kcal/mol) |
| --- | --- | --- |
| C-O | CN(C)c1cccc([O])c1 + [CH2]c1ccccc1 | 53.8 |
| C-N | [CH3] + C[N]c1cccc(OCc2ccccc2)c1 | 69.2 |
| C-H | CN(C)c1cccc(O[CH]c2ccccc2)c1 + [H] | 84.6 |
| C-H | [CH2]N(C)c1cccc(OCc2ccccc2)c1 + [H] | 90.5 |
| C-N | C[N]C + [c]1cccc(OCc2ccccc2)c1 | 94.8 |
| C-C | [CH2]Oc1cccc(N(C)C)c1 + [c]1ccccc1 | 100.4 |
| C-O | CN(C)c1c[c]ccc1 + [O]Cc1ccccc1 | 102.0 |
| C-H | CN(C)c1[c]c(OCc2ccccc2)ccc1 + [H] | 110.6 |
| C-H | CN(C)c1c[c]cc(OCc2ccccc2)c1 + [H] | 112.1 |
| C-H | CN(C)c1[c]ccc(OCc2ccccc2)c1 + [H] | 112.2 |
| C-H | CN(C)c1cccc(OCc2c[c]ccc2)c1 + [H] | 112.5 |
| C-H | CN(C)c1cccc(OCc2[c]cccc2)c1 + [H] | 112.8 |
| C-H | CN(C)c1cccc(OCc2cc[c]cc2)c1 + [H] | 112.8 |
| C-H | CN(C)c1cc[c]c(OCc2ccccc2)c1 + [H] | 114.0 |

O=Cc1cc(=O)c2ccccc2o1

| bond | radicals formed | enthalpy of homolysis (kcal/mol) |
| --- | --- | --- |
| C-H | O=[C]c1cc(=O)c2ccccc2o1 + [H] | 92.3 |
| C-C | [CH]=O + O=c1c[c]oc2ccccc12 | 95.7 |
| C-H | O=Cc1cc(=O)c2cc[c]cc2o1 + [H] | 113.2 |
| C-H | O=Cc1cc(=O)c2c[c]ccc2o1 + [H] | 113.7 |
| C-H | O=Cc1cc(=O)c2ccc[c]c2o1 + [H] | 115.4 |
| C-H | O=Cc1cc(=O)c2[c]cccc2o1 + [H] | 115.5 |
| C-H | O=Cc1[c]c(=O)c2ccccc2o1 + [H] | 117.2 |

C=CCNC=CCC

| bond | radicals formed | enthalpy of homolysis (kcal/mol) |
| --- | --- | --- |
| C-N | [CH2]C=C + CCC=C[NH] | 54.6 |
| C-C | [CH2]C=CNCC=C + [CH3] | 71.6 |
| C-H | C=C[CH]NC=CCC + [H] | 77.0 |
| C-H | C=CCNC=C[CH]C + [H] | 82.1 |
| N-H | C=CC[N]C=CCC + [H] | 83.8 |
| C-C | [CH]=C + [CH2]NC=CCC | 91.6 |
| C-N | C=CC[NH] + [CH]=CCC | 99.5 |
| C-C | [CH]=CNCC=C + [CH2]C | 100.4 |
| C-H | [CH2]CC=CNCC=C + [H] | 101.4 |
| C-H | C=CCN[C]=CCC + [H] | 107.3 |
| C-H | C=[C]CNC=CCC + [H] | 108.3 |
| C-H | C=CCNC=[C]CC + [H] | 109.6 |
| C-H | [CH]=CCNC=CCC + [H] | 111.8 |

O=Cc1cc(C2CC2)no1

| bond | radicals formed | enthalpy of homolysis (kcal/mol) |
| --- | --- | --- |
| C-H | O=[C]c1cc(C2CC2)no1 + [H] | 92.4 |
| C-C | [CH]=O + [c]1cc(C2CC2)no1 | 102.1 |
| C-H | O=Cc1cc([C]2CC2)no1 + [H] | 102.4 |
| C-H | O=Cc1cc(C2[CH]C2)no1 + [H] | 109.6 |
| C-C | O=Cc1c[c]no1 + [CH]1CC1 | 120.1 |
| C-H | O=Cc1[c]c(C2CC2)no1 + [H] | 121.8 |

CC(C)(C)C1CCN(F)C(=O)C1

| bond | radicals formed | enthalpy of homolysis (kcal/mol) |
| --- | --- | --- |
| F-N | CC(C)(C)C1CC[N]C(=O)C1 + [F] | 71.8 |
| C-C | C[C](C)C + O=C1C[CH]CCN1F | 84.2 |
| C-C | [CH3] + C[C](C)C1CCN(F)C(=O)C1 | 86.1 |
| C-H | CC(C)(C)C1[CH]C(=O)N(F)CC1 + [H] | 93.9 |
| C-H | CC(C)(C)C1C[CH]N(F)C(=O)C1 + [H] | 94.7 |
| C-H | CC(C)(C)[C]1CCN(F)C(=O)C1 + [H] | 97.5 |
| C-H | CC(C)(C)C1[CH]CN(F)C(=O)C1 + [H] | 100.3 |
| C-H | [CH2]C(C)(C)C1CCN(F)C(=O)C1 + [H] | 101.6 |

N#Cc1ccc(C(F)(F)F)[nH]1

| bond | radicals formed | enthalpy of homolysis (kcal/mol) |
| --- | --- | --- |
| N-H | N#CC1=CC=C(C(F)(F)F)[N]1 + [H] | 98.1 |
| C-C | N#Cc1cc[c][nH]1 + F[C](F)F | 115.5 |
| C-F | N#Cc1ccc([C](F)F)[nH]1 + [F] | 118.4 |
| C-H | N#Cc1[c]cc(C(F)(F)F)[nH]1 + [H] | 121.3 |
| C-H | N#Cc1c[c]c(C(F)(F)F)[nH]1 + [H] | 121.4 |
| C-C | [C]#N + FC(F)(F)c1cc[c][nH]1 | 139.5 |

CS(=O)(=O)c1cccc(C(=O)OCC(F)(F)F)c1

| bond | radicals formed | enthalpy of homolysis (kcal/mol) |
| --- | --- | --- |
| C-S | [CH3] + O=C(OCC(F)(F)F)c1cccc([S](=O)=O)c1 | 72.2 |
| C-S | C[S](=O)=O + O=C(OCC(F)(F)F)c1c[c]ccc1 | 82.0 |
| C-O | CS(=O)(=O)c1cccc(C([O])=O)c1 + [CH2]C(F)(F)F | 88.6 |
| C-C | [CH2]OC(=O)c1cccc(S(C)(=O)=O)c1 + F[C](F)F | 95.9 |
| C-H | CS(=O)(=O)c1cccc(C(=O)O[CH]C(F)(F)F)c1 + [H] | 100.1 |
| C-O | CS(=O)(=O)c1cccc([C]=O)c1 + [O]CC(F)(F)F | 100.6 |
| C-H | [CH2]S(=O)(=O)c1cccc(C(=O)OCC(F)(F)F)c1 + [H] | 104.4 |
| C-C | CS(=O)(=O)c1c[c]ccc1 + O=[C]OCC(F)(F)F | 108.6 |
| C-H | CS(=O)(=O)c1c[c]cc(C(=O)OCC(F)(F)F)c1 + [H] | 113.7 |
| C-H | CS(=O)(=O)c1cc[c]c(C(=O)OCC(F)(F)F)c1 + [H] | 114.5 |
| C-H | CS(=O)(=O)c1[c]ccc(C(=O)OCC(F)(F)F)c1 + [H] | 114.8 |
| C-H | CS(=O)(=O)c1[c]c(C(=O)OCC(F)(F)F)ccc1 + [H] | 115.4 |
| C-F | CS(=O)(=O)c1cccc(C(=O)OC[C](F)F)c1 + [F] | 126.7 |